Effects of one substituent (computed, gas phase, 298.15 K, machine-learned potential, ±0.02 eV)

**Bond dissociation enthalpy**

substituent: molecule; product; bond dissociation enthalpy (eV)
- methylsulfonyl: C#CC(N)C(=O)NCS(C)(=O)=O; C#CC(N)[C]=O + CS(=O)(=O)C[NH]; 4.363
- benzyl: C#CC(N)C(=O)NCCc1ccccc1; C#CC(N)[C]=O + [NH]CCc1ccccc1; 4.377
- formyl: C#CC(N)C(=O)NCC=O; C#CC(N)[C]=O + [NH]CC=O; 4.305
- acetamido: C#CC(N)C(=O)NCNC(C)=O; C#CC(N)[C]=O + CC(=O)NC[NH]; 4.379
- methylthio: C#CC(N)C(=O)NCSC; C#CC(N)[C]=O + CSC[NH]; 4.310
- methoxymethyl: C#CC(N)C(=O)NCCOC; C#CC(N)[C]=O + COCC[NH]; 4.356
- amino: C#CC(N)C(=O)NCN; C#CC(N)[C]=O + [NH]CN; 4.310
- hydroxy: C#CC(N)C(=O)NCO; C#CC(N)[C]=O + [NH]CO; 4.333

substituent: molecule; product; bond dissociation enthalpy (eV)
- 2-hydroxyethyl: O=CCCC(Br)CCO; O=CCC[CH]CCO + [Br]; 3.074
- cyano: N#CC(Br)CCC=O; N#C[CH]CCC=O + [Br]; 2.560
- acetamido: CC(=O)NC(Br)CCC=O; CC(=O)N[CH]CCC=O + [Br]; 2.801
- carbamoyl: NC(=O)C(Br)CCC=O; NC(=O)[CH]CCC=O + [Br]; 2.766
- H: O=CCCCBr; [CH2]CCC=O + [Br]; 3.122
- 4-methoxyphenyl: COc1ccc(C(Br)CCC=O)cc1; COc1ccc([CH]CCC=O)cc1 + [Br]; 2.613

**Deprotonation enthalpy**

substituent: molecule; product; deprotonation enthalpy (eV)
- formyl: NCC(=O)OCC=O; N[CH-]C(=O)OCC=O; 15.669
- methylsulfonyl: CS(=O)(=O)COC(=O)CN; CS(=O)(=O)COC(=O)[CH-]N; 15.263
- trifluoromethyl: NCC(=O)OCC(F)(F)F; N[CH-]C(=O)OCC(F)(F)F; 15.666
- ethyl: CCCOC(=O)CN; CCCOC(=O)[CH-]N; 16.097
- methyl: CCOC(=O)CN; CCOC(=O)[CH-]N; 16.136
- amino: NCOC(=O)CN; N[CH-]C(=O)OCN; 16.087
- phenyl: NCC(=O)OCc1ccccc1; N[CH-]C(=O)OCc1ccccc1; 15.950
- acetamido: CC(=O)NCOC(=O)CN; CC(=O)NCOC(=O)[CH-]N; 15.604